# Calculated reaction energies (isolated molecules, 298.15 K, ±3 kJ/mol)

| reaction | type | reaction enthalpy (kJ/mol) | Gibbs energy of reaction (kJ/mol) |
| --- | --- | --- | --- |
| C#CC + CNS(=O)(=O)CC(C)(C)C → C#CCNS(=O)(=O)CC(C)(C)C + C | reverse of the exchange of groups with methane | -6.2 | 2.7 |
| C=CCNS(=O)(=O)CC(C)(C)C → C#CCNS(=O)(=O)CC(C)(C)C + [H][H] | reverse of the hydrogenation of the C#C bond to C=C | 174.1 | 139.4 |
| C#CCNS(=O)(=O)CC(C)=NC + O → C#CCNS(=O)(=O)CC(C)=O + CN | reverse of the imine formation with methylamine | 4.8 | 3.0 |
| C#CC(Cl)NS(=O)(=O)CC(C)=O + Cl → C#CCNS(=O)(=O)CC(C)=O + ClCl | reverse of the chlorination of a saturated carbon | 113.6 | 110.7 |
| C#CCNS(=O)(=O)C(Cl)C=C + Cl → C#CCNS(=O)(=O)CC=C + ClCl | reverse of the chlorination of a saturated carbon | 96.7 | 95.0 |
| C#CC(Cl)NS(=O)(=O)CC=C + Cl → C#CCNS(=O)(=O)CC=C + ClCl | reverse of the chlorination of a saturated carbon | 111.7 | 110.2 |